## Conformers, calculated (gas phase, atoms numbered as in the SMILES, hydrogens last, ±0.1 kcal/mol)

### NC(=O)[C@@H]1C[C@@H](c2ccccc2)OC1=O

conformer	shape	energy above the lowest (kcal/mol)
1	H16-N1-C2-O3 164°; N1-C2-C4-C5 161°; C5-C6-C7-C8 109°; hydrogen bond N1-H···O15 2.05 Å	0.00
2	H16-N1-C2-O3 166°; N1-C2-C4-C5 171°; C5-C6-C7-C8 -95°; hydrogen bond N1-H···O15 2.27 Å	0.10

### NC(=O)[C@@H]1C[C@H](c2ccccc2)OC1=O

conformer	shape	energy above the lowest (kcal/mol)
1	H16-N1-C2-O3 8°; N1-C2-C4-C5 160°; C5-C6-C7-C8 -75°; hydrogen bond N1-H···O15 2.04 Å	0.00
2	H16-N1-C2-O3 165°; N1-C2-C4-C5 158°; C5-C6-C7-C8 92°; hydrogen bond N1-H···O15 2.03 Å	0.02
3	H16-N1-C2-O3 173°; N1-C2-C4-C5 160°; C5-C6-C7-C8 25°; hydrogen bond N1-H···O15 2.15 Å	1.50

### C1C[C@@H]2ONC[C@@H]2N1

conformer	shape	energy above the lowest (kcal/mol)
1	differs in other angles	0.00
2	differs in other angles	1.85
3	differs in other angles	1.87
4	differs in other angles	4.07

### C1C[C@@H]2ONC[C@H]2N1

conformer	shape	energy above the lowest (kcal/mol)
1	differs in other angles	0.00
2	differs in other angles	0.89

### Cn1nnnc1/C=C/[C@@H]1COCSC1

conformer	shape	energy above the lowest (kcal/mol)
1	N5-C6-C7-C8 1°; C7-C8-C9-C10 -118°; C8 on C9 equatorial	0.00
2	N5-C6-C7-C8 -178°; C7-C8-C9-C10 -122°; C8 on C9 axial	0.28
3	N5-C6-C7-C8 9°; C7-C8-C9-C10 17°; C8 on C9 axial	0.58
4	N5-C6-C7-C8 4°; C7-C8-C9-C10 123°; C8 on C9 equatorial	0.63
5	N5-C6-C7-C8 -12°; C7-C8-C9-C10 121°; C8 on C9 axial	1.55

### Cn1nnnc1/C=C\[C@@H]1COCSC1

conformer	shape	energy above the lowest (kcal/mol)
1	N5-C6-C7-C8 -8°; C7-C8-C9-C10 -151°; C8 on C9 axial	0.00
2	N5-C6-C7-C8 -15°; C7-C8-C9-C10 -149°; C8 on C9 axial	0.02
3	N5-C6-C7-C8 11°; C7-C8-C9-C10 -86°; C8 on C9 axial	0.06
4	N5-C6-C7-C8 4°; C7-C8-C9-C10 -120°; C8 on C9 axial	0.80
5	N5-C6-C7-C8 -19°; C7-C8-C9-C10 -148°; C8 on C9 equatorial	1.28